Bonds broken and formed, calculated (gas phase, 298.15 K, bond dissociation enthalpies in kJ/mol, ±2 kJ/mol)

N#CCCCCBr + hydrogen fluoride (F) -> N#CCCCF + bromomethane (CBr): ΔH 53.7 kJ/mol
  broken: C-C in N#CCCCCBr 378.1, F-H in hydrogen fluoride (F) 570.3
  formed: C-F in N#CCCCF 473.8, C-H in bromomethane (CBr) 420.9

CSC1CN1C(F)F + hydrogen chloride (Cl) -> chloromethane (CCl) + FC(F)N1CC1S: ΔH 31.5 kJ/mol
  broken: C-S in CSC1CN1C(F)F 309.6, Cl-H in hydrogen chloride (Cl) 431.1
  formed: C-Cl in chloromethane (CCl) 349.7, S-H in FC(F)N1CC1S 359.5